**Tautomeric equilibria, calculated (gas phase, 298.15 K, machine-learned potential, ±0.03 eV)**

tautomer A: tautomer B, ΔH (A to B) (eV), ΔG (A to B) (eV)
CC(=O)Nc1cncc(-c2ccccc2)c1: C=C(O)Nc1cncc(-c2ccccc2)c1, 1.062, 1.084
CC(=O)Nc1cncc(-c2ccccc2)c1: CC(O)=Nc1cncc(-c2ccccc2)c1, 0.436, 0.464